A relaxed molecule, calculated positions (pm). Atoms in no particular order

atom x y z
H1 30.1 -17.1 347.6
N2 206.5 89.4 -72.0
C3 25.2 -152.9 -147.2
C4 -18.3 -49.7 141.3
C5 -77.8 5.3 28.0
H6 -166.7 297.9 173.3
O7 300.2 -74.3 53.2
H8 223.3 -216.6 -162.1
C9 -16.3 24.2 259.0
C10 -86.5 -70.0 -99.4
C11 156.4 -141.8 -121.7
H12 -178.7 181.6 -44.6
H13 136.0 114.1 -138.8
H14 -4.6 -234.0 -212.6
H15 242.1 160.3 -10.4
H16 -286.8 -12.4 -137.1
C17 -200.8 -68.7 -170.2
H18 -209.9 -125.6 -261.7
C19 -132.6 133.0 40.3
N20 -68.1 146.5 271.4
C21 226.0 -40.2 -37.0
C22 -125.2 198.5 162.3
H23 26.6 -147.9 138.6

Bonds of each atom but hydrogen, with their lengths:
N2: H13 100.2, H15 100.4, C21 135.7
C3: C10 147.1, C11 134.1, H14 108.4
C4: C5 139.3, C9 139.0, H23 108.0
C5: C4 139.3, C10 148.2, C19 139.5
O7: C21 121.7
C9: H1 108.2, C4 139.0, N20 133.4
C10: C3 147.1, C5 148.2, C17 134.5
C11: C3 134.1, H8 108.2, C21 149.5
C17: C10 134.5, H16 108.0, H18 108.1
C19: C5 139.5, H12 108.1, C22 138.7
N20: C9 133.4, C22 133.7
C21: N2 135.7, O7 121.7, C11 149.5
C22: H6 108.3, C19 138.7, N20 133.7

Double bonds: C3=C11, O7=C21, C10=C17
Aromatic bonds: C4:C5, C4:C9, C5:C19, C9:N20, C19:C22, N20:C22

SMILES: C=C(/C=C\C(N)=O)c1ccncc1

Atoms in the order of the SMILES: C17, C10, C3, C11, C21, N2, O7, C5, C4, C9, N20, C22, C19